**Conformers, computed (isolated molecules, atoms numbered as in the SMILES, hydrogens last, ±0.4 kJ/mol)**

**O=C(Nc1snc2nc(O)c(OC(F)(F)F)nc12)c1cncnn1**

{"conformer": "1", "shape": "O1-C2-N3-C4 1°; C2-N3-C4-S5 0°; N8-C9-O10-H26 0°; C9-C11-O12-C13 -179°; C11-O12-C13-F14 -62°", "energy_above_the_lowest_kj_per_mol": 0.0}
{"conformer": "2", "shape": "O1-C2-N3-C4 0°; C2-N3-C4-S5 0°; N8-C9-O10-H26 1°; C9-C11-O12-C13 104°; C11-O12-C13-F14 69°", "energy_above_the_lowest_kj_per_mol": 9.6}
{"conformer": "3", "shape": "O1-C2-N3-C4 1°; C2-N3-C4-S5 0°; N8-C9-O10-H26 180°; C9-C11-O12-C13 -180°; C11-O12-C13-F14 -62°", "energy_above_the_lowest_kj_per_mol": 10.0}
{"conformer": "4", "shape": "O1-C2-N3-C4 0°; C2-N3-C4-S5 1°; N8-C9-O10-H26 0°; C9-C11-O12-C13 75°; C11-O12-C13-F14 -119°", "energy_above_the_lowest_kj_per_mol": 14.8}

**O=C(/C=C(\O)CO)COc1ccccc1**

{"conformer": "1", "shape": "O1-C2-C3-C4 -2°; C3-C4-O5-H17 1°; C3-C4-C6-O7 -132°; C4-C6-O7-H20 -50°; O1-C2-C8-O9 163°; hydrogen bond O5-H···O1 1.65 Å", "energy_above_the_lowest_kj_per_mol": 0.0}
{"conformer": "2", "shape": "O1-C2-C3-C4 -1°; C3-C4-O5-H17 0°; C3-C4-C6-O7 -5°; C4-C6-O7-H20 -71°; O1-C2-C8-O9 165°; hydrogen bond O5-H···O1 1.65 Å", "energy_above_the_lowest_kj_per_mol": 0.4}
{"conformer": "3", "shape": "O1-C2-C3-C4 0°; C3-C4-O5-H17 0°; C3-C4-C6-O7 -133°; C4-C6-O7-H20 -49°; O1-C2-C8-O9 -163°; hydrogen bond O5-H···O1 1.65 Å", "energy_above_the_lowest_kj_per_mol": 0.5}
{"conformer": "4", "shape": "O1-C2-C3-C4 1°; C3-C4-O5-H17 0°; C3-C4-C6-O7 137°; C4-C6-O7-H20 47°; O1-C2-C8-O9 178°; hydrogen bond O5-H···O1 1.64 Å", "energy_above_the_lowest_kj_per_mol": 2.7}
{"conformer": "5", "shape": "O1-C2-C3-C4 0°; C3-C4-O5-H17 0°; C3-C4-C6-O7 1°; C4-C6-O7-H20 -176°; O1-C2-C8-O9 179°; hydrogen bond O5-H···O1 1.64 Å", "energy_above_the_lowest_kj_per_mol": 4.8}

**c1ccc(C[C@H]2CCCCC[C@H]3C[C@H]4OCCC[C@H]4C[C@@H]32)nc1**

{"conformer": "1", "shape": "C3-C4-C5-C6 -141°; C4-C5-C6-C7 -79°; C11 on C12 equatorial; O15 on C14 equatorial; C18 on C19 axial; C6 on C21 equatorial; C13 on C14 axial; C20 on C19 equatorial", "energy_above_the_lowest_kj_per_mol": 0.0}
{"conformer": "2", "shape": "C3-C4-C5-C6 -84°; C4-C5-C6-C7 -55°; C11 on C12 axial; O15 on C14 axial; C18 on C19 equatorial; C6 on C21 axial; C13 on C14 equatorial; C20 on C19 axial", "energy_above_the_lowest_kj_per_mol": 6.2}
{"conformer": "3", "shape": "C3-C4-C5-C6 -53°; C4-C5-C6-C7 149°; C11 on C12 equatorial; O15 on C14 equatorial; C18 on C19 axial; C6 on C21 equatorial; C13 on C14 axial; C20 on C19 equatorial", "energy_above_the_lowest_kj_per_mol": 6.5}
{"conformer": "4", "shape": "C3-C4-C5-C6 74°; C4-C5-C6-C7 61°; C11 on C12 axial; O15 on C14 axial; C18 on C19 equatorial; C6 on C21 axial; C13 on C14 equatorial; C20 on C19 axial", "energy_above_the_lowest_kj_per_mol": 6.9}
{"conformer": "5", "shape": "C3-C4-C5-C6 -59°; C4-C5-C6-C7 151°; C11 on C12 axial; O15 on C14 axial; C18 on C19 equatorial; C6 on C21 axial; C13 on C14 equatorial; C20 on C19 axial", "energy_above_the_lowest_kj_per_mol": 7.6}

**c1ccc(C[C@H]2CCCCC[C@H]3C[C@H]4OCCC[C@@H]4C[C@@H]32)nc1**

{"conformer": "1", "shape": "C3-C4-C5-C6 105°; C4-C5-C6-C7 -61°; C11 on C12 equatorial; O15 on C14 equatorial; C18 on C19 equatorial; C6 on C21 equatorial; C13 on C14 equatorial; C20 on C19 equatorial", "energy_above_the_lowest_kj_per_mol": 0.0}
{"conformer": "2", "shape": "C3-C4-C5-C6 -111°; C4-C5-C6-C7 59°; C11 on C12 equatorial; O15 on C14 equatorial; C18 on C19 equatorial; C6 on C21 equatorial; C13 on C14 equatorial; C20 on C19 equatorial", "energy_above_the_lowest_kj_per_mol": 2.8}
{"conformer": "3", "shape": "C3-C4-C5-C6 -119°; C4-C5-C6-C7 63°; C11 on C12 equatorial; O15 on C14 equatorial; C18 on C19 equatorial; C6 on C21 equatorial; C13 on C14 equatorial; C20 on C19 equatorial", "energy_above_the_lowest_kj_per_mol": 6.9}
{"conformer": "4", "shape": "C3-C4-C5-C6 -51°; C4-C5-C6-C7 141°; C11 on C12 equatorial; O15 on C14 equatorial; C18 on C19 equatorial; C6 on C21 equatorial; C13 on C14 equatorial; C20 on C19 equatorial", "energy_above_the_lowest_kj_per_mol": 7.0}
{"conformer": "5", "shape": "C3-C4-C5-C6 73°; C4-C5-C6-C7 64°; C11 on C12 equatorial; O15 on C14 equatorial; C18 on C19 equatorial; C6 on C21 equatorial; C13 on C14 equatorial; C20 on C19 equatorial", "energy_above_the_lowest_kj_per_mol": 8.9}

**c1ccc(C[C@H]2CCCCC[C@H]3C[C@@H]4OCCC[C@@H]4C[C@@H]32)nc1**

{"conformer": "1", "shape": "C3-C4-C5-C6 -124°; C4-C5-C6-C7 62°; C11 on C12 equatorial; O15 on C14 axial; C18 on C19 equatorial; C6 on C21 equatorial; C13 on C14 equatorial; C20 on C19 axial", "energy_above_the_lowest_kj_per_mol": 0.0}
{"conformer": "2", "shape": "C3-C4-C5-C6 71°; C4-C5-C6-C7 63°; C11 on C12 equatorial; O15 on C14 axial; C18 on C19 equatorial; C6 on C21 equatorial; C13 on C14 equatorial; C20 on C19 axial", "energy_above_the_lowest_kj_per_mol": 1.0}
{"conformer": "3", "shape": "C3-C4-C5-C6 142°; C4-C5-C6-C7 165°; C11 on C12 equatorial; O15 on C14 axial; C18 on C19 equatorial; C6 on C21 equatorial; C13 on C14 equatorial; C20 on C19 axial", "energy_above_the_lowest_kj_per_mol": 2.6}
{"conformer": "4", "shape": "C3-C4-C5-C6 167°; C4-C5-C6-C7 -58°; C11 on C12 equatorial; O15 on C14 axial; C18 on C19 equatorial; C6 on C21 equatorial; C13 on C14 equatorial; C20 on C19 axial", "energy_above_the_lowest_kj_per_mol": 4.5}
{"conformer": "5", "shape": "C3-C4-C5-C6 75°; C4-C5-C6-C7 65°", "energy_above_the_lowest_kj_per_mol": 25.0}

**CCOc1ccc(N(C)C)c2c1[C@H](C)CC2**

{"conformer": "1", "shape": "C1-C2-O3-C4 -178°; C2-O3-C4-C5 -2°; C6-C7-N8-C9 -14°", "energy_above_the_lowest_kj_per_mol": 0.0}
{"conformer": "2", "shape": "C1-C2-O3-C4 -179°; C2-O3-C4-C5 -3°; C6-C7-N8-C9 -114°", "energy_above_the_lowest_kj_per_mol": 3.3}
{"conformer": "3", "shape": "C1-C2-O3-C4 -76°; C2-O3-C4-C5 -8°; C6-C7-N8-C9 114°", "energy_above_the_lowest_kj_per_mol": 4.9}
{"conformer": "4", "shape": "C1-C2-O3-C4 78°; C2-O3-C4-C5 4°; C6-C7-N8-C9 -14°", "energy_above_the_lowest_kj_per_mol": 5.1}